Bond lengths and angles (calculated, isolated molecules, atoms numbered as in the SMILES, hydrogens last):

C=Cc1ccc(C=O)s1

bond	length (Å)
C1=C2	1.337
C2-C3	1.453
C3:C4	1.377
C4:C5	1.411
C5:C6	1.374
C6-C7	1.456
C7=O8	1.212
C6:S9	1.719
S9:C3	1.722

angle	value (degrees)
C1-C2-C3	125.6
C2-C3-C4	125.9
C2-C3-S9	122.7
C4-C3-S9	111.4
C3-C4-C5	112.7
C4-C5-C6	112.3
C5-C6-C7	126.6
C5-C6-S9	111.9
C7-C6-S9	121.5
C6-C7-O8	124.4
C6-S9-C3	91.6

CC[C@H]1CCOCS[C@H](C(=O)O[C@H]2CC[C@@H]3CNCS[C@@H]3C2)C1

bond	length (Å)
C1-C2	1.523
C2-C3	1.529
C3-C4	1.537
C4-C5	1.532
C5-O6	1.422
O6-C7	1.396
C7-S8	1.824
S8-C9	1.825
C9-C10	1.511
C10=O11	1.207
C10-O12	1.338
O12-C13	1.446
C13-C14	1.517
C14-C15	1.526
C15-C16	1.525
C16-C17	1.526
C17-N18	1.457
N18-C19	1.447
C19-S20	1.805
S20-C21	1.821
C21-C22	1.526
C9-C23	1.521
C23-C3	1.530
C22-C13	1.517
C21-C16	1.534

angle	value (degrees)
C1-C2-C3	114.4
C2-C3-C4	109.1
C2-C3-C23	112.8
C4-C3-C23	116.1
C3-C4-C5	117.3
C4-C5-O6	114.2
C5-O6-C7	117.0
O6-C7-S8	115.5
C7-S8-C9	102.6
S8-C9-C10	106.4
S8-C9-C23	116.4
C10-C9-C23	110.1
C9-C10-O11	124.1
C9-C10-O12	111.3

CC[C@H]1CCOCS[C@H](C(=O)O[C@@H]2CC[C@H]3CNCS[C@@H]3C2)C1

bond	length (Å)
C1-C2	1.523
C2-C3	1.529
C3-C4	1.538
C4-C5	1.532
C5-O6	1.421
O6-C7	1.396
C7-S8	1.824
S8-C9	1.824
C9-C10	1.511
C10=O11	1.208
C10-O12	1.339
O12-C13	1.444
C13-C14	1.517
C14-C15	1.526
C15-C16	1.527
C16-C17	1.529
C17-N18	1.457
N18-C19	1.438
C19-S20	1.827
S20-C21	1.814
C21-C22	1.524
C9-C23	1.522
C23-C3	1.530
C22-C13	1.515
C21-C16	1.528

angle	value (degrees)
C1-C2-C3	113.9
C2-C3-C4	110.7
C2-C3-C23	111.1
C4-C3-C23	116.2
C3-C4-C5	117.1
C4-C5-O6	114.3
C5-O6-C7	117.0
O6-C7-S8	115.4
C7-S8-C9	102.6
S8-C9-C10	106.6
S8-C9-C23	116.5
C10-C9-C23	110.0
C9-C10-O11	124.2
C9-C10-O12	111.3

CC[C@H]1CCOCS[C@H](C(=O)O[C@@H]2CC[C@@H]3CNCS[C@@H]3C2)C1

bond	length (Å)
C1-C2	1.523
C2-C3	1.531
C3-C4	1.529
C4-C5	1.522
C5-O6	1.421
O6-C7	1.404
C7-S8	1.811
S8-C9	1.827
C9-C10	1.523
C10=O11	1.206
C10-O12	1.333
O12-C13	1.449
C13-C14	1.516
C14-C15	1.525
C15-C16	1.525
C16-C17	1.532
C17-N18	1.457
N18-C19	1.439
C19-S20	1.825
S20-C21	1.822
C21-C22	1.529
C9-C23	1.530
C23-C3	1.538
C22-C13	1.524
C21-C16	1.533

angle	value (degrees)
C1-C2-C3	114.1
C2-C3-C4	111.3
C2-C3-C23	110.7
C4-C3-C23	112.1
C3-C4-C5	115.6
C4-C5-O6	113.5
C5-O6-C7	116.9
O6-C7-S8	116.3
C7-S8-C9	102.9
S8-C9-C10	110.4
S8-C9-C23	115.3
C10-C9-C23	110.3
C9-C10-O11	122.7
C9-C10-O12	113.0

CCNC(=O)c1cccc(S)c1

bond	length (Å)
C1-C2	1.520
C2-N3	1.452
N3-C4	1.358
C4=O5	1.221
C4-C6	1.499
C6:C7	1.394
C7:C8	1.391
C8:C9	1.388
C9:C10	1.396
C10-S11	1.762
C10:C12	1.391
C12:C6	1.392

angle	value (degrees)
C1-C2-N3	112.8
C2-N3-C4	120.5
N3-C4-O5	122.3
N3-C4-C6	116.1
O5-C4-C6	121.5
C4-C6-C7	123.3
C4-C6-C12	116.7
C7-C6-C12	120.0
C6-C7-C8	119.6
C7-C8-C9	120.5
C8-C9-C10	120.0
C9-C10-S11	117.7
C9-C10-C12	119.6
S11-C10-C12	122.7

ClCOCc1ccccc1

bond	length (Å)
Cl1-C2	1.812
C2-O3	1.373
O3-C4	1.431
C4-C5	1.503
C5:C6	1.391
C6:C7	1.393
C7:C8	1.389
C8:C9	1.393
C9:C10	1.388
C10:C5	1.396

angle	value (degrees)
Cl1-C2-O3	112.6
C2-O3-C4	114.3
O3-C4-C5	112.7
C4-C5-C6	120.6
C4-C5-C10	120.1
C6-C5-C10	119.2
C5-C6-C7	120.5
C6-C7-C8	119.9
C7-C8-C9	119.9
C8-C9-C10	120.1
C9-C10-C5	120.4